Calculated isomers (gas phase, 298.15 K):

C16H25N3O2S (±0.9 kcal/mol):

{"isomer": "O=S(=O)(N[C@@H]1CNCCc2cccnc2C1)C1CCCCC1", "relative_enthalpy_kcal_per_mol": 0.0}
{"isomer": "C[C@@H](c1cnccn1)[C@@]12CCNC[C@@H]1CCC[C@H]2S(C)(=O)=O", "relative_enthalpy_kcal_per_mol": 15.8}
{"isomer": "O=C[C@@H]1S[C@@H]1/C=N/[C@@H]1CC[C@H]([C@H](O)[C@H]2CC[C@H]3NCN[C@@H]23)C1", "relative_enthalpy_kcal_per_mol": 32.9}
{"isomer": "c1csc(NC[C@@H]2COC[C@@]34OCCCN[C@H]3CNC[C@@H]24)c1", "relative_enthalpy_kcal_per_mol": 34.4}

C9H13F3O2 (±0.2 kcal/mol):

{"isomer": "C=C[C@@H](OC/C=C/CC)OC(F)(F)F", "relative_enthalpy_kcal_per_mol": 0.0}
{"isomer": "C=C[C@@H](OC/C=C\\CC)OC(F)(F)F", "relative_enthalpy_kcal_per_mol": 1.5}

C4H8N2O4 (±0.5 kcal/mol):

{"isomer": "C[C@@H](CC[N+](=O)[O-])[N+](=O)[O-]", "relative_enthalpy_kcal_per_mol": 0.0}
{"isomer": "CC(C)(C[N+](=O)[O-])[N+](=O)[O-]", "relative_enthalpy_kcal_per_mol": 0.1}